Electron affinities of radicals (computed, gas phase, 298.15 K, ±0.5 kcal/mol)

radical: anion, electron affinity (kcal/mol)
C=Cc1cnoc1CC[O]: C=Cc1cnoc1CC[O-], 57.4